**Tautomeric equilibria, calculated (isolated molecules, 298.15 K, from a machine-learned potential, ±1.5 kJ/mol)**

tautomer A: tautomer B; ΔH (A to B) (kJ/mol); ΔG (A to B) (kJ/mol); B at equilibrium (%)
- CC(C#N)CCC=O: CC(C#N)CC=CO; 39.2; 37.9; <1